Computed enthalpies of isomers of C6H13NS (gas phase, 298.15 K, machine-learned potential, ±1.5 kJ/mol)

isomer: ΔH relative to the lowest isomer listed (kJ/mol)
C[C@@H]1CC[C@@H](N)SC1: 0.0
N[C@@H]1CCCSCC1: 34.8
S[C@@H]1CCCCCN1: 52.5
NC[C@@H](S)CC1CC1: 118.4
NCCSCC1CC1: 131.8
CSCNCC1CC1: 152.0